# Conformers, calculated (gas phase, atoms numbered as in the SMILES, hydrogens last, ±0.004 eV)

## CC(C)/C=C\C(=O)O

| conformer | shape | ΔE (eV) |
| --- | --- | --- |
| 1 | C1-C2-C4-C5 119°; C4-C5-C6-O7 -1°; C5-C6-O8-H18 -180° | 0.000 |
| 2 | C1-C2-C4-C5 136°; C4-C5-C6-O7 -170°; C5-C6-O8-H18 179° | 0.058 |
| 3 | C1-C2-C4-C5 -63°; C4-C5-C6-O7 0°; C5-C6-O8-H18 180° | 0.144 |
| 4 | C1-C2-C4-C5 104°; C4-C5-C6-O7 -17°; C5-C6-O8-H18 -2° | 0.221 |
| 5 | C1-C2-C4-C5 -69°; C4-C5-C6-O7 -173°; C5-C6-O8-H18 180° | 0.245 |

## FC(F)c1ccccc1C#Cc1nc[nH]n1

| conformer | shape | ΔE (eV) |
| --- | --- | --- |
| 1 | F1-C2-C4-C5 -33° | 0.000 |
| 2 | F1-C2-C4-C5 -90° | 0.038 |
| 3 | F1-C2-C4-C5 120° | 0.124 |

## NN[C@]12CN[C@H](NO)[C@H]1CCCN2

| conformer | shape | ΔE (eV) |
| --- | --- | --- |
| 1 | H14-N1-N2-C3 -96°; N1-N2-C3-C4 -75°; N5-C6-N7-O8 54°; C6-N7-O8-H22 -44°; N2 on C3 axial; C4 on C3 equatorial; C6 on C9 axial; hydrogen bond O8-H···N5 2.14 Å | 0.000 |
| 2 | H14-N1-N2-C3 103°; N1-N2-C3-C4 -177°; N5-C6-N7-O8 52°; C6-N7-O8-H22 119°; N2 on C3 equatorial; C4 on C3 axial; C6 on C9 equatorial | 0.054 |
| 3 | H14-N1-N2-C3 -95°; N1-N2-C3-C4 -75°; N5-C6-N7-O8 -67°; C6-N7-O8-H22 95°; N2 on C3 axial; C4 on C3 equatorial; C6 on C9 axial | 0.130 |
| 4 | H14-N1-N2-C3 -22°; N1-N2-C3-C4 -78°; N5-C6-N7-O8 83°; C6-N7-O8-H22 -104°; hydrogen bond N1-H···N13 2.22 Å | 0.190 |
| 5 | H14-N1-N2-C3 85°; N1-N2-C3-C4 168°; N5-C6-N7-O8 169°; C6-N7-O8-H22 130°; N2 on C3 axial; C4 on C3 axial; C6 on C9 axial | 0.212 |

## NN[C@]12CN[C@@H](NO)[C@H]1CCCN2

| conformer | shape | ΔE (eV) |
| --- | --- | --- |
| 1 | H14-N1-N2-C3 -143°; N1-N2-C3-C4 -177°; N5-C6-N7-O8 -66°; C6-N7-O8-H22 -124°; N2 on C3 equatorial; C4 on C3 axial; C6 on C9 equatorial | 0.000 |
| 2 | H14-N1-N2-C3 100°; N1-N2-C3-C4 -178°; N5-C6-N7-O8 170°; C6-N7-O8-H22 125°; N2 on C3 equatorial; C4 on C3 axial; C6 on C9 equatorial | 0.018 |
| 3 | H14-N1-N2-C3 37°; N1-N2-C3-C4 -58°; N5-C6-N7-O8 -65°; C6-N7-O8-H22 -125°; N2 on C3 equatorial; C4 on C3 axial; C6 on C9 equatorial | 0.086 |
| 4 | H14-N1-N2-C3 95°; N1-N2-C3-C4 -71°; N5-C6-N7-O8 -170°; C6-N7-O8-H22 -128°; N2 on C3 equatorial; C4 on C3 axial; C6 on C9 equatorial | 0.142 |